**Enthalpies of homolysis, computed (isolated molecules, 298.15 K, machine-learned potential, ±1.9 kJ/mol)**

N#CCOCS:

| bond | radicals formed | enthalpy of homolysis (kJ/mol) |
| --- | --- | --- |
| C-C | [C]#N + [CH2]OCS | 480 |
| C-H | N#CCO[CH]S + [H] (hydrogen atom) | 399 |
| C-H | N#C[CH]OCS + [H] (hydrogen atom) | 371 |
| S-H | N#CCOC[S] + [H] (hydrogen atom) | 365 |
| C-O | N#CC[O] + [CH2]S | 347 |
| C-O | [CH2]C#N + [O]CS | 315 |
| C-S | [CH2]OCC#N + [SH] (sulfanyl radical) | 310 |

CS(=O)(=O)CNCCN:

| bond | radicals formed | enthalpy of homolysis (kJ/mol) |
| --- | --- | --- |
| C-H | [CH2]S(=O)(=O)CNCCN + [H] (hydrogen atom) | 437 |
| N-H | CS(=O)(=O)CNCC[NH] + [H] (hydrogen atom) | 418 |
| N-H | CS(=O)(=O)C[N]CCN + [H] (hydrogen atom) | 403 |
| C-H | CS(=O)(=O)CN[CH]CN + [H] (hydrogen atom) | 387 |
| C-H | CS(=O)(=O)CNC[CH]N + [H] (hydrogen atom) | 386 |
| C-H | CS(=O)(=O)[CH]NCCN + [H] (hydrogen atom) | 378 |
| C-N | [CH2]CNCS(C)(=O)=O + [NH2] (amino radical) | 367 |
| C-N | [CH2]S(C)(=O)=O + [NH]CCN | 364 |
| C-N | CS(=O)(=O)C[NH] + [CH2]CN | 362 |
| C-C | [CH2]NCS(C)(=O)=O + [CH2]N | 320 |
| C-S | [CH3] (methyl radical) + NCCNC[S](=O)=O | 286 |
| C-S | C[S](=O)=O + [CH2]NCCN | 273 |

O=C(O)c1nccnn1:

| bond | radicals formed | enthalpy of homolysis (kJ/mol) |
| --- | --- | --- |
| O-H | [O]C(=O)c1nccnn1 + [H] (hydrogen atom) | 466 |
| C-H | O=C(O)c1nc[c]nn1 + [H] (hydrogen atom) | 462 |
| C-O | O=[C]c1nccnn1 + [OH] (hydroxyl radical) | 461 |
| C-H | O=C(O)c1n[c]cnn1 + [H] (hydrogen atom) | 446 |
| C-C | O=[C]O + [c]1nccnn1 | 414 |

[N-]=[N+]=NCCBr:

| bond | radicals formed | enthalpy of homolysis (kJ/mol) |
| --- | --- | --- |
| C-H | [N-]=[N+]=NC[CH]Br + [H] (hydrogen atom) | 416 |
| C-H | [N-]=[N+]=N[CH]CBr + [H] (hydrogen atom) | 370 |
| C-C | [CH2]N=[N+]=[N-] + [CH2]Br | 338 |
| C-Br | [CH2]CN=[N+]=[N-] + [Br] (bromine atom) | 297 |
| C-N | [N]=[N+]=[N-] + [CH2]CBr | 289 |

CC(C)(CC#N)C(N)=O:

| bond | radicals formed | enthalpy of homolysis (kJ/mol) |
| --- | --- | --- |
| C-C | [CH2]C(C)(C)C(N)=O + [C]#N | 507 |
| N-H | CC(C)(CC#N)C([NH])=O + [H] (hydrogen atom) | 467 |
| C-H | [CH2]C(C)(CC#N)C(N)=O + [H] (hydrogen atom) | 424 |
| C-N | CC(C)([C]=O)CC#N + [NH2] (amino radical) | 411 |
| C-H | CC(C)([CH]C#N)C(N)=O + [H] (hydrogen atom) | 391 |
| C-C | C[C](C)CC#N + N[C]=O | 353 |
| C-C | [CH3] (methyl radical) + C[C](CC#N)C(N)=O | 347 |
| C-C | C[C](C)C(N)=O + [CH2]C#N | 313 |

C=C(C)C=NC:

| bond | radicals formed | enthalpy of homolysis (kJ/mol) |
| --- | --- | --- |
| C-H | [CH]=C(C)C=NC + [H] (hydrogen atom) | 471 |
| C-C | C=[C]C + [CH]=NC | 429 |
| C-H | C=C(C)[C]=NC + [H] (hydrogen atom) | 412 |
| C-C | C=[C]C=NC + [CH3] (methyl radical) | 410 |
| C-H | [CH2]C(=C)C=NC + [H] (hydrogen atom) | 378 |
| C-H | [CH2]N=CC(=C)C + [H] (hydrogen atom) | 353 |
| C-N | C=C(C)C=[N] + [CH3] (methyl radical) | 317 |

CP(C)C(C=O)CCF:

| bond | radicals formed | enthalpy of homolysis (kJ/mol) |
| --- | --- | --- |
| C-F | [CH2]CC(C=O)P(C)C + [F] (fluorine atom) | 477 |
| C-H | CP(C)C(C=O)C[CH]F + [H] (hydrogen atom) | 418 |
| C-H | CP(C)C([CH]CF)C=O + [H] (hydrogen atom) | 414 |
| C-H | [CH2]P(C)C(C=O)CCF + [H] (hydrogen atom) | 403 |
| C-C | [CH2]C(C=O)P(C)C + [CH2]F | 379 |
| C-H | CP(C)C([C]=O)CCF + [H] (hydrogen atom) | 373 |
| C-H | CP(C)[C](C=O)CCF + [H] (hydrogen atom) | 359 |
| C-C | CP(C)[CH]CCF + [CH]=O (formyl radical) | 334 |
| C-C | CP(C)[CH]C=O + [CH2]CF | 323 |
| C-P | [CH3] (methyl radical) + C[P]C(C=O)CCF | 309 |
| C-P | C[P]C + O=C[CH]CCF | 267 |

CCCCN:

| bond | radicals formed | enthalpy of homolysis (kJ/mol) |
| --- | --- | --- |
| C-H | [CH2]CCCN + [H] (hydrogen atom) | 425 |
| N-H | CCCC[NH] + [H] (hydrogen atom) | 415 |
| C-H | CC[CH]CN + [H] (hydrogen atom) | 415 |
| C-H | C[CH]CCN + [H] (hydrogen atom) | 411 |
| C-H | CCC[CH]N + [H] (hydrogen atom) | 385 |
| C-C | [CH3] (methyl radical) + [CH2]CCN | 373 |
| C-C | [CH2]C (ethyl radical) + [CH2]CN | 371 |
| C-N | [CH2]CCC + [NH2] (amino radical) | 357 |
| C-C | [CH2]CC + [CH2]N | 342 |